A relaxed molecule: computed positions (Å); atoms in no particular order

C1: at (-1.794, -0.559, 0.591)
N2: at (0.748, -1.419, -1.014)
H3: at (0.864, 1.374, 0.882)
H4: at (0.735, 0.585, -1.501)
H5: at (3.236, 0.585, 1.238)
C6: at (1.181, 0.378, 0.570)
H7: at (0.445, -1.646, -1.951)
H8: at (-3.655, -0.838, 1.605)
H9: at (-3.201, 0.860, 1.332)
H10: at (0.962, -0.312, 1.383)
H11: at (-1.285, 1.285, -0.336)
C12: at (3.067, 1.373, -0.680)
H13: at (-3.800, -0.096, -0.012)
C14: at (-1.101, 0.219, -0.507)
C15: at (-3.207, -0.142, 0.902)
C16: at (2.689, 0.374, 0.320)
H17: at (0.285, -2.053, -0.375)
H18: at (2.991, -0.606, -0.044)
O19: at (-1.256, -1.471, 1.185)
C20: at (0.398, -0.044, -0.673)
H21: at (-1.622, -0.021, -1.439)
N22: at (3.320, 2.173, -1.476)

Bonds of each atom but hydrogen, with their lengths:
C1: C14 1.514, C15 1.506, O19 1.214
N2: H7 1.011, H17 1.012, C20 1.459
C6: H3 1.091, H10 1.089, C16 1.529, C20 1.528
C12: C16 1.463, N22 1.157
C14: C1 1.514, H11 1.095, C20 1.531, H21 1.094
C15: C1 1.506, H8 1.086, H9 1.090, H13 1.090
C16: H5 1.089, C6 1.529, C12 1.463, H18 1.088
O19: C1 1.214
C20: N2 1.459, H4 1.093, C6 1.528, C14 1.531
N22: C12 1.157

Double bond: C1=O19
Triple bond: C12#N22

SMILES: CC(=O)C[C@H](N)CCC#N

Atoms in the order of the SMILES: C15, C1, O19, C14, C20, N2, C6, C16, C12, N22